Bond dissociation enthalpies, computed (isolated molecules, 298.15 K, some bonds left out, from a machine-learned potential, ±2 kJ/mol)

[N-]=[N+]=Cc1ccc(Cl)cc1:

bond: radicals formed, bond dissociation enthalpy (kJ/mol)
C-H: [N-]=[N+]=[C]c1ccc(Cl)cc1 + hydrogen atom ([H]), 393.0
C-Cl: [N-]=[N+]=Cc1cc[c]cc1 + chlorine atom ([Cl]), 407.1
C-C: [CH]=[N+]=[N-] + Clc1cc[c]cc1, 436.8
C-H: [N-]=[N+]=Cc1[c]cc(Cl)cc1 + hydrogen atom ([H]), 474.3
C-H: [N-]=[N+]=Cc1c[c]c(Cl)cc1 + hydrogen atom ([H]), 478.6

[N-]=[N+]=Cc1ccc(F)cc1:

C-H: [N-]=[N+]=[C]c1ccc(F)cc1 + hydrogen atom ([H]), 390.5
C-C: [CH]=[N+]=[N-] + Fc1cc[c]cc1, 435.6
C-H: [N-]=[N+]=Cc1[c]cc(F)cc1 + hydrogen atom ([H]), 474.7
C-H: [N-]=[N+]=Cc1c[c]c(F)cc1 + hydrogen atom ([H]), 481.8
C-F: [N-]=[N+]=Cc1cc[c]cc1 + fluorine atom ([F]), 529.0

[N-]=[N+]=Cc1ccc([N+](=O)[O-])cc1:

C-N: [N-]=[N+]=Cc1cc[c]cc1 + O=[N+][O-], 313.6
C-H: [N-]=[N+]=[C]c1ccc([N+](=O)[O-])cc1 + hydrogen atom ([H]), 402.7
C-C: [CH]=[N+]=[N-] + O=[N+]([O-])c1cc[c]cc1, 440.8
C-H: [N-]=[N+]=Cc1[c]cc([N+](=O)[O-])cc1 + hydrogen atom ([H]), 476.6
C-H: [N-]=[N+]=Cc1c[c]c([N+](=O)[O-])cc1 + hydrogen atom ([H]), 483.5

[N-]=[N+]=Cc1ccncc1:

C-H: [N-]=[N+]=[C]c1ccncc1 + hydrogen atom ([H]), 406.4
C-C: [CH]=[N+]=[N-] + [c]1ccncc1, 436.5
C-H: [N-]=[N+]=Cc1c[c]ncc1 + hydrogen atom ([H]), 449.0
C-H: [N-]=[N+]=Cc1[c]cncc1 + hydrogen atom ([H]), 475.3

C#CC=[O+][O-]:

C-H: C#C[C]=[O+][O-] + hydrogen atom ([H]), 455.0
C-H: [C]#CC=[O+][O-] + hydrogen atom ([H]), 490.2